**Isomers (calculated, gas phase, 298.15 K)**

C7H12ClN3O2S2 (±0.2 kcal/mol)

isomer: enthalpy above the lowest of these (kcal/mol)
C[C@@H](c1nncs1)S(=O)(=O)[C@H](Cl)N(C)C: 0.9
C[C@@H](c1nncs1)S(=O)(=O)[C@@H](Cl)N(C)C: 0.0

C10H12O (±0.2 kcal/mol)

C#CC/C=C\C(=O)CC1CC1: 1.9
C#CC/C=C/C(=O)CC1CC1: 0.0

C8H14F4N2O2 (±0.3 kcal/mol)

NCOCC[C@@H]1CN[C@H](OC(F)(F)F)[C@@H]1F: 1.5
NCOCC[C@@H]1CN[C@@H](OC(F)(F)F)[C@H]1F: 0.8
NCOCC[C@@H]1CN[C@@H](OC(F)(F)F)[C@@H]1F: 0.0
NCOCC[C@@H]1CN[C@H](OC(F)(F)F)[C@H]1F: 0.0

C12H21NO2 (±0.2 kcal/mol)

C=C[C@@H](OC/C=C/NC(C)=O)C(C)(C)C: 3.1
C=C[C@@H](OC/C=C\NC(C)=O)C(C)(C)C: 0.0

C9H14S (±0.2 kcal/mol)

CC(C)/C=C/C=C\C=C/S: 1.8
CC(C)/C=C/C=C\C=C\S: 1.3
CC(C)/C=C/C=C/C=C\S: 0.4
CC(C)/C=C/C=C/C=C/S: 0.0

C9H9FOS (±0.5 kcal/mol)

O/C(=C\c1ccc(F)cc1)CS: 7.3
O=CCSCc1ccc(F)cc1: 6.6
O=C(Cc1ccccc1)SCF: 0.0

C15H23F3N2O4 (±1 kcal/mol)

CO[C@@H]1N[C@@H](C(=O)N[C@H]2CO[C@@H]3CCC[C@@H]23)CC[C@H]1OC(F)(F)F: 5.0
COC1(OCC(=O)N[C@@H]2C[C@@H](C)[C@H](C(F)(F)F)CN2C=O)CCC1: 0.0

C13H18O (±0.2 kcal/mol)

CC(C)(C)CO/C=C\c1ccccc1: 0.2
CC(C)(C)CO/C=C/c1ccccc1: 0.0